Distorted molecules: calculated positions (Å) and forces (kcal/mol/Å, ±0.2); atoms in the order of the SMILES, hydrogens last

C=C[C@@H](Cl)OC/C=C/c1ccccc1:

Energy above the relaxed shape: 111.5 kcal/mol

{"atoms": ["C", "C", "C", "Cl", "O", "C", "C", "C", "C", "C", "C", "C", "C", "C", "H", "H", "H", "H", "H", "H", "H", "H", "H", "H", "H", "H", "H"],
 "positions": [[-0.909, -1.592, -4.441], [-0.287, -0.506, -4.027], [-0.739, 0.082, -2.675], [-0.975, 1.874, -3.206], [-1.807, -0.449, -2.216], [-2.145, -0.009, -0.942], [-1.106, -0.293, 0.047], [-0.512, 0.702, 0.914], [0.428, 0.463, 1.764], [0.76, 1.581, 2.692], [1.813, 1.497, 3.662], [2.249, 0.201, 3.928], [2.091, -0.862, 3.039], [1.212, -0.7, 2.225], [-0.569, -2.02, -5.394], [-1.802, -2.069, -4.016], [0.515, -0.133, -4.504], [0.18, 0.061, -1.962], [-3.177, -0.533, -0.682], [-2.458, 0.995, -1.024], [-0.907, -1.299, 0.138], [-0.808, 1.611, 0.606], [0.252, 2.503, 2.577], [1.936, 2.29, 4.328], [3.203, 0.064, 4.671], [2.629, -1.746, 3.179], [0.948, -1.69, 1.408]],
 "forces": [[-8.6, -26.5, -41.2], [-77.7, -36.8, 83.6], [124.3, 31.7, -60.2], [-0.9, 2.5, 15.7], [-53.4, -42.2, 1.5], [-74.6, -25.5, 30.4], [20.5, 84.3, 57.7], [-131.0, -130.2, -176.3], [170.3, 28.0, 232.2], [26.0, -39.6, -28.4], [-65.1, -59.6, -25.4], [126.6, 31.1, 55.4], [133.1, 8.0, 178.2], [-248.3, -53.1, -323.1], [-4.9, 0.7, 10.3], [15.1, 11.9, 3.3], [58.2, 33.8, -30.8], [-38.0, 11.5, -20.6], [50.7, 12.9, -10.4], [2.7, 36.3, 3.4], [17.6, -47.7, 9.6], [-18.3, 80.3, -4.7], [-9.9, 19.0, -5.6], [13.2, 24.5, 18.4], [-61.4, 11.3, -32.0], [13.6, -26.9, 4.1], [20.6, 60.0, 54.5]]}

C=C[C@@H](OC)S/C=C\[N+](=O)[O-]:

Energy above the relaxed shape: 25.8 kcal/mol

{"atoms": ["C", "C", "C", "O", "C", "S", "C", "C", "N", "O", "O", "H", "H", "H", "H", "H", "H", "H", "H", "H"],
 "positions": [[0.298, 2.096, 2.149], [-0.11, 2.231, 0.89], [-0.53, 1.133, -0.043], [0.008, 1.286, -1.331], [1.428, 1.319, -1.382], [-0.178, -0.512, 0.699], [-0.768, -1.556, -0.424], [-0.937, -2.774, -0.685], [-0.487, -3.653, 0.352], [-0.647, -4.855, 0.174], [0.028, -3.153, 1.35], [0.549, 2.965, 2.74], [0.387, 1.132, 2.63], [-0.186, 3.218, 0.447], [-1.609, 1.181, -0.194], [1.825, 2.172, -0.832], [1.688, 1.407, -2.431], [1.856, 0.402, -0.973], [-1.187, -0.866, -1.441], [-1.356, -3.292, -1.531]],
 "forces": [[0.3, -0.6, 1.1], [1.0, -2.0, 1.6], [-4.4, -3.5, -9.9], [-1.1, 0.1, 0.7], [0.5, -0.6, 0.0], [26.0, 14.9, 51.8], [-51.3, 176.5, -126.5], [0.7, -118.1, 11.4], [0.4, -26.5, 2.7], [1.0, -2.3, 2.3], [0.0, -1.8, 0.1], [-0.1, 0.3, -0.2], [0.0, 0.6, -0.1], [-0.1, -0.9, -0.5], [-0.1, -0.5, -0.2], [0.0, 0.3, 0.3], [0.0, 0.0, -0.1], [-0.1, 0.0, -0.1], [27.5, -42.7, 66.0], [-0.2, 6.9, -0.5]]}

COc1ccc(-c2ccncc2)s1:

Energy above the relaxed shape: 16.0 kcal/mol

{"atoms": ["C", "O", "C", "C", "C", "C", "C", "C", "C", "N", "C", "C", "S", "H", "H", "H", "H", "H", "H", "H", "H", "H"],
 "positions": [[-4.258, -0.25, 1.636], [-3.565, -0.016, 0.418], [-2.226, -0.051, 0.525], [-1.421, -0.254, 1.611], [-0.045, -0.206, 1.25], [0.173, 0.027, -0.079], [1.445, 0.129, -0.789], [1.425, -0.022, -2.249], [2.769, 0.104, -2.796], [3.915, 0.316, -2.147], [3.828, 0.437, -0.818], [2.641, 0.36, -0.105], [-1.331, 0.197, -0.928], [-5.314, -0.2, 1.396], [-4.013, -1.237, 2.032], [-4.008, 0.513, 2.373], [-1.78, -0.433, 2.611], [0.756, -0.36, 1.957], [0.649, -0.19, -2.773], [2.843, 0.005, -3.871], [4.76, 0.616, -0.297], [2.652, 0.494, 0.968]],
 "forces": [[-0.2, -0.3, 0.5], [-0.4, -0.1, -0.1], [-0.3, -0.4, 0.5], [-0.1, -0.1, -0.1], [-1.2, 0.2, 0.5], [2.3, 0.9, 5.3], [-27.9, -8.9, -49.7], [214.7, 45.7, 143.5], [-53.3, -8.2, -7.0], [-12.7, -1.4, 1.5], [-0.2, 0.2, 1.7], [-0.8, -1.4, -10.5], [-0.1, 0.2, 0.7], [0.1, 0.0, -0.1], [0.0, 0.4, -0.2], [0.1, 0.0, -0.1], [-0.2, 0.0, 0.1], [0.1, -0.1, 0.0], [-123.6, -27.1, -83.7], [5.2, 0.5, -2.0], [0.0, -0.1, 0.0], [-1.6, -0.2, -0.9]]}